# Conformers (calculated, gas phase, atoms numbered as in the SMILES, hydrogens last, ±0.004 eV)

## c1csc(-c2ccc(-c3ccncc3)[nH]2)c1

| conformer | shape | relative energy (eV) |
| --- | --- | --- |
| 1 | S3-C4-C5-C6 -22°; C7-C8-C9-C10 173° | 0.000 |
| 2 | S3-C4-C5-C6 180°; C7-C8-C9-C10 179° | 0.009 |

## c1csc(-c2ccc([C@@H]3CO3)[nH]2)c1

| conformer | shape | relative energy (eV) |
| --- | --- | --- |
| 1 | S3-C4-C5-C6 14°; C7-C8-C9-C10 -126° | 0.000 |
| 2 | S3-C4-C5-C6 -153°; C7-C8-C9-C10 -126° | 0.007 |
| 3 | S3-C4-C5-C6 151°; C7-C8-C9-C10 55° | 0.105 |
| 4 | S3-C4-C5-C6 24°; C7-C8-C9-C10 44° | 0.108 |

## C#Cc1cc2cccc(C(=O)O)c2[nH]1

| conformer | shape | relative energy (eV) |
| --- | --- | --- |
| 1 | C8-C9-C10-O11 180°; C9-C10-O12-H20 180°; hydrogen bond N14-H···O11 2.19 Å | 0.000 |
| 2 | C8-C9-C10-O11 0°; C9-C10-O12-H20 180° | 0.084 |
| 3 | C8-C9-C10-O11 179°; C9-C10-O12-H20 -1°; hydrogen bond N14-H···O11 2.12 Å | 0.228 |

## C#Cc1cc2cccc(C(C)(C)C)c2[nH]1

| conformer | shape | relative energy (eV) |
| --- | --- | --- |
| 1 | C8-C9-C10-C11 0° | 0.000 |
| 2 | C8-C9-C10-C11 180° | 0.074 |